Calculated forces (±0.009 eV/Å), one bond to hydrogen stretched or pressed. Atoms in the order of the SMILES, hydrogens last

molecule                      bond    relaxed length (Å)  length (Å)  force on H, away from its neighbour (eV/Å)  energy above the relaxed shape (eV)
C=C(C)[C@@H](CS)OC(C)=O       C5–H18  1.088               1.415       -4.562                                      1.003
NC[C@@H](Br)CCc1ccc(F)cc1     C5–H19  1.091               0.960       6.310                                       0.363
CC(=O)NC[C@@](N)(O)[C@H]1CO1  C5–H17  1.088               1.413       -4.547                                      1.003
CC(=O)CC[C@@H](C)OC(C)=O      C1–H13  1.091               1.200       -2.669                                      0.164
COC/C=C/C=N/C(F)(F)F          C3–H15  1.100               1.210       -2.444                                      0.150
CC(C)[C@@H](F)C[SiH3]         C3–H13  1.089               1.003       3.653                                       0.144
CCC/N=C(/CC)OC                C7–H19  1.087               1.413       -4.579                                      1.007